Computed heats of reaction (isolated molecules, 298.15 K, machine-learned potential, ±0.7 kcal/mol)

reaction	reaction enthalpy (kcal/mol)
CCc1coc(Br)n1 + O[N+](=O)[O-] (nitric acid) = CCc1nc(Br)oc1[N+](=O)[O-] + O (water)	-22.8
NCC1CCC(Br)CC1 + ClCl (chlorine) = NC(Cl)C1CCC(Br)CC1 + Cl (hydrogen chloride)	-35.8